Distorted molecules: calculated positions (nm) and forces (kJ/mol/nm, ±9); atoms in the order of the SMILES, hydrogens last

C=C[C@H](CC)N/C=C\C(C)=O

Energy above the relaxed shape: 614.3 kJ/mol

26
positions, forces
C 0.1416 0.2121 -0.0981 -566 1221 -12115
C 0.1522 0.2095 0.0234 -2168 -4879 6163
C 0.0796 0.0895 0.1025 -2149 6985 1645
C 0.1748 0.0159 0.1816 1499 4009 3784
C 0.1205 -0.0666 0.2842 -7811 -2695 2283
N -0.0070 0.0182 0.0208 1003 1320 2415
C -0.1302 0.0371 -0.0012 -3934 684 -50
C -0.2135 -0.0328 -0.0816 9357 -3552 -1800
C -0.1387 -0.1274 -0.1722 1936 -4097 -712
C -0.2258 -0.2031 -0.2804 3945 -216 921
O -0.0088 -0.1811 -0.1738 -5381 3863 1064
H 0.0839 0.1524 -0.1882 1057 641 3136
H 0.1946 0.2902 -0.1595 -369 -405 954
H 0.2048 0.2753 0.0788 1636 1872 1667
H 0.0107 0.1616 0.1788 1295 -2115 -1573
H 0.2232 -0.0407 0.1185 3262 -2821 -3138
H 0.2441 0.0929 0.2330 -618 -1009 -1203
H 0.1701 -0.1390 0.3546 72 1026 -1191
H 0.0324 -0.1323 0.2148 2329 995 2195
H 0.0281 -0.0054 0.3574 2924 -1367 -1864
H 0.0314 -0.0422 -0.0381 2317 -3733 -3085
H -0.1834 0.1130 0.0448 -231 1708 1664
H -0.3062 -0.0182 -0.0966 -6067 1194 -898
H -0.3223 -0.2172 -0.2489 -2777 935 -31
H -0.1946 -0.3102 -0.2774 556 847 -317
H -0.1922 -0.1562 -0.3744 -1114 -407 84

C=CCC(=O)OCOc1ccccc1

Energy above the relaxed shape: 174.2 kJ/mol

26
positions, forces
C -0.3860 -0.0844 -0.3239 -2081 -322 -3684
C -0.3153 -0.1135 -0.2182 611 2922 -2003
C -0.2066 -0.0220 -0.1825 1749 -2282 1533
C -0.0799 -0.1055 -0.1490 -612 1769 80
O -0.0696 -0.2232 -0.1388 -151 -884 -90
O 0.0219 -0.0182 -0.1276 1964 -1034 191
C 0.1493 -0.0869 -0.0896 -3160 934 3126
O 0.1473 -0.1068 0.0579 -188 -2918 -5083
C 0.1676 -0.0069 0.1379 -872 3493 -968
C 0.1740 -0.0440 0.2659 1224 6840 3240
C 0.1938 0.0657 0.3652 -968 -1731 -3231
C 0.1853 0.1979 0.3239 221 -1721 1222
C 0.1659 0.2312 0.1939 440 750 -2076
C 0.1601 0.1315 0.0973 -286 -466 208
H -0.4686 -0.1538 -0.3617 1085 1043 736
H -0.3616 -0.0021 -0.3994 -289 -981 1466
H -0.3371 -0.1963 -0.1657 -411 -2458 2019
H -0.1743 0.0542 -0.2478 -201 615 -1204
H -0.2310 0.0266 -0.0917 -124 618 1147
H 0.1561 -0.1792 -0.1393 -35 -1128 -92
H 0.2248 -0.0210 -0.1117 1598 1546 -629
H 0.1829 -0.1369 0.2957 154 -4346 1171
H 0.2085 0.0378 0.4650 170 -143 1251
H 0.1944 0.2715 0.3962 187 1325 1190
H 0.1681 0.3383 0.1629 -302 -1014 251
H 0.1361 0.1621 -0.0046 275 -427 229